Computed enthalpies of homolysis of O=CCC(=O)CC(=O)O (isolated molecules, 298.15 K, ±0.02 eV):

| bond | radicals formed | enthalpy of homolysis (eV) |
| --- | --- | --- |
| C-C | [CH]=O + [CH2]C(=O)CC(=O)O | 3.343 |
| C-C | [CH2]C=O + O=[C]CC(=O)O | 3.357 |
| C-C | O=[C]CC=O + [CH2]C(=O)O | 3.459 |
| C-C | [CH2]C(=O)CC=O + O=[C]O | 3.720 |
| C-O | O=[C]CC(=O)CC=O + [OH] | 4.744 |
| C-H | O=[C]CC(=O)CC(=O)O + [H] | 3.882 |
| C-H | O=C[CH]C(=O)CC(=O)O + [H] | 3.920 |
| C-H | O=CCC(=O)[CH]C(=O)O + [H] | 4.037 |
| O-H | [O]C(=O)CC(=O)CC=O + [H] | 4.815 |